# Computed bond dissociation enthalpies (isolated molecules, 298.15 K, some bonds left out, ±2 kJ/mol)

## C#Cc1cccc(S)n1

bond: radicals formed; bond dissociation enthalpy (kJ/mol)
C-C: [C]#C + Sc1ccc[c]n1; 558.9
C-H: [C]#Cc1cccc(S)n1 + hydrogen atom, [H]; 554.0
C-H: C#Cc1[c]ccc(S)n1 + hydrogen atom, [H]; 480.4
C-H: C#Cc1cc[c]c(S)n1 + hydrogen atom, [H]; 476.7
C-H: C#Cc1c[c]cc(S)n1 + hydrogen atom, [H]; 470.9
S-H: C#Cc1cccc([S])n1 + hydrogen atom, [H]; 362.8
C-S: C#Cc1ccc[c]n1 + sulfanyl radical, [SH]; 355.5

## C#Cc1cccc(SC)n1

C-C: [C]#C + CSc1ccc[c]n1; 559.2
C-H: [C]#Cc1cccc(SC)n1 + hydrogen atom, [H]; 551.6
C-H: C#Cc1[c]ccc(SC)n1 + hydrogen atom, [H]; 480.0
C-H: C#Cc1cc[c]c(SC)n1 + hydrogen atom, [H]; 476.6
C-H: C#Cc1c[c]cc(SC)n1 + hydrogen atom, [H]; 470.2
C-H: C#Cc1cccc(S[CH2])n1 + hydrogen atom, [H]; 396.7
C-S: C#Cc1ccc[c]n1 + C[S]; 354.6
C-S: C#Cc1cccc([S])n1 + methyl radical, [CH3]; 312.6

## C#Cc1cccc([N+](=O)[O-])n1

C-H: [C]#Cc1cccc([N+](=O)[O-])n1 + hydrogen atom, [H]; 561.0
C-C: [C]#C + O=[N+]([O-])c1ccc[c]n1; 560.2
C-H: C#Cc1cc[c]c([N+](=O)[O-])n1 + hydrogen atom, [H]; 484.1
C-H: C#Cc1[c]ccc([N+](=O)[O-])n1 + hydrogen atom, [H]; 481.3
C-H: C#Cc1c[c]cc([N+](=O)[O-])n1 + hydrogen atom, [H]; 474.7
C-N: C#Cc1ccc[c]n1 + O=[N+][O-]; 274.4

## C=Cc1cccc(Br)n1

C-H: C=Cc1cc[c]c(Br)n1 + hydrogen atom, [H]; 480.2
C-C: vinyl radical, [CH]=C + Brc1ccc[c]n1; 476.6
C-H: C=Cc1[c]ccc(Br)n1 + hydrogen atom, [H]; 476.5
C-H: C=Cc1c[c]cc(Br)n1 + hydrogen atom, [H]; 470.3
C-H: [CH]=Cc1cccc(Br)n1 + hydrogen atom, [H]; 467.6
C-H: C=[C]c1cccc(Br)n1 + hydrogen atom, [H]; 444.5
C-Br: C=Cc1ccc[c]n1 + bromine atom, [Br]; 323.9

## C=Cc1cccc(C#N)n1

C-C: C=Cc1ccc[c]n1 + [C]#N; 525.9
C-H: C=Cc1cc[c]c(C#N)n1 + hydrogen atom, [H]; 481.5
C-C: vinyl radical, [CH]=C + N#Cc1ccc[c]n1; 475.6
C-H: C=Cc1[c]ccc(C#N)n1 + hydrogen atom, [H]; 474.5
C-H: C=Cc1c[c]cc(C#N)n1 + hydrogen atom, [H]; 472.3
C-H: [CH]=Cc1cccc(C#N)n1 + hydrogen atom, [H]; 466.3
C-H: C=[C]c1cccc(C#N)n1 + hydrogen atom, [H]; 446.2

## C=Cc1cccc(C(=O)OC)n1

C-H: C=Cc1cc[c]c(C(=O)OC)n1 + hydrogen atom, [H]; 482.2
C-H: C=Cc1[c]ccc(C(=O)OC)n1 + hydrogen atom, [H]; 473.2
C-C: vinyl radical, [CH]=C + COC(=O)c1ccc[c]n1; 472.0
C-H: C=Cc1c[c]cc(C(=O)OC)n1 + hydrogen atom, [H]; 470.2
C-H: [CH]=Cc1cccc(C(=O)OC)n1 + hydrogen atom, [H]; 466.3
C-H: C=[C]c1cccc(C(=O)OC)n1 + hydrogen atom, [H]; 446.5
C-O: C=Cc1cccc([C]=O)n1 + methoxy radical, C[O]; 420.6
C-C: C=Cc1ccc[c]n1 + CO[C]=O; 417.7
C-H: [CH2]OC(=O)c1cccc(C=C)n1 + hydrogen atom, [H]; 414.5
C-O: C=Cc1cccc(C([O])=O)n1 + methyl radical, [CH3]; 365.6

## C=Cc1cccc(C(C)(C)C)n1

C-H: C=Cc1[c]ccc(C(C)(C)C)n1 + hydrogen atom, [H]; 473.3
C-H: C=Cc1cc[c]c(C(C)(C)C)n1 + hydrogen atom, [H]; 469.2
C-C: vinyl radical, [CH]=C + CC(C)(C)c1ccc[c]n1; 467.9
C-H: C=Cc1c[c]cc(C(C)(C)C)n1 + hydrogen atom, [H]; 467.3
C-H: [CH]=Cc1cccc(C(C)(C)C)n1 + hydrogen atom, [H]; 466.1
C-H: [CH2]C(C)(C)c1cccc(C=C)n1 + hydrogen atom, [H]; 427.8
C-C: C=Cc1ccc[c]n1 + tert-butyl radical, C[C](C)C; 399.9
C-C: C=Cc1cccc([C](C)C)n1 + methyl radical, [CH3]; 319.4

## C=Cc1cccc(CC)n1

C-H: C=Cc1cc[c]c(CC)n1 + hydrogen atom, [H]; 473.3
C-H: C=Cc1[c]ccc(CC)n1 + hydrogen atom, [H]; 473.1
C-H: [CH]=Cc1cccc(CC)n1 + hydrogen atom, [H]; 470.2
C-C: vinyl radical, [CH]=C + CCc1ccc[c]n1; 469.1
C-H: C=Cc1c[c]cc(CC)n1 + hydrogen atom, [H]; 467.9
C-H: C=[C]c1cccc(CC)n1 + hydrogen atom, [H]; 444.6
C-H: [CH2]Cc1cccc(C=C)n1 + hydrogen atom, [H]; 427.4
C-C: C=Cc1ccc[c]n1 + ethyl radical, [CH2]C; 412.0
C-H: C=Cc1cccc([CH]C)n1 + hydrogen atom, [H]; 367.5
C-C: [CH2]c1cccc(C=C)n1 + methyl radical, [CH3]; 331.3